**Reaction thermochemistry (computed, gas phase, 298.15 K, ±0.03 eV)**

{"reaction": "O=CC1COOC1 + ClCl → O=CC1(Cl)COOC1 + Cl", "reaction_enthalpy_ev": -1.212}
{"reaction": "O=CC1COOC1 + CO → COC(O)C1COOC1", "reaction_enthalpy_ev": -0.624}
{"reaction": "OCc1ccc(S)nc1 + O[N+](=O)[O-] → O=[N+]([O-])c1cc(CO)cnc1S + O", "reaction_enthalpy_ev": -1.044}
{"reaction": "OCc1ccc(S)nc1 + ClCl → OC(Cl)c1ccc(S)nc1 + Cl", "reaction_enthalpy_ev": -1.416}
{"reaction": "CCc1ccccc1N + O[N+](=O)[O-] → CCc1cc([N+](=O)[O-])ccc1N + O", "reaction_enthalpy_ev": -1.429}
{"reaction": "CCc1ccccc1N + ClCl → CCc1cccc(Cl)c1N + Cl", "reaction_enthalpy_ev": -1.337}
{"reaction": "C[N+]([O-])=CC(C)(C)C + ClCl → C[N+]([O-])=CC(C)(C)CCl + Cl", "reaction_enthalpy_ev": -1.284}
{"reaction": "C[N+]([O-])=CC(C)(C)C + ClCl → CC(C)(C)C=[N+]([O-])CCl + Cl", "reaction_enthalpy_ev": -1.064}
{"reaction": "Cc1ccccc1CN + ClCl → Cc1cc(Cl)ccc1CN + Cl", "reaction_enthalpy_ev": -1.262}
{"reaction": "Cc1ccccc1CN + ClCl → Cc1c(Cl)cccc1CN + Cl", "reaction_enthalpy_ev": -1.272}